Conformers of C=CC[C@H]1C(=O)NC(=O)[C@H]1[N+](=O)[O-] (calculated, isolated molecules, atoms numbered as in the SMILES, hydrogens last, ±0.1 kcal/mol)

| conformer | shape | relative energy (kcal/mol) |
| --- | --- | --- |
| 1 | C1-C2-C3-C4 115°; C2-C3-C4-C5 172°; C8-C10-N11-O12 61° | 0.00 |
| 2 | C1-C2-C3-C4 -114°; C2-C3-C4-C5 171°; C8-C10-N11-O12 -134° | 0.30 |
| 3 | C1-C2-C3-C4 -4°; C2-C3-C4-C5 167°; C8-C10-N11-O12 -128° | 0.77 |
| 4 | C1-C2-C3-C4 118°; C2-C3-C4-C5 72°; C8-C10-N11-O12 -135° | 0.90 |
| 5 | C1-C2-C3-C4 -126°; C2-C3-C4-C5 -54°; C8-C10-N11-O12 30° | 1.67 |